Geometry and vibrations of C[C@H]([C@@]1([N+](=O)[O-])C[C@@](C)(B(O)O)C1)[C@]1(C(F)(F)F)CO1, C10H15BF3NO5 (computed, isolated molecules, Å, at the energy minimum)

Harmonic vibrations (cm^-1): 26, 40, 45, 60, 67, 77, 96, 138, 159, 174, 203, 223, 226, 240, 250, 257, 280, 297, 313, 340, 364, 393, 397, 421, 446, 460, 511, 517, 526, 538, 581, 597, 625, 638, 677, 697, 736, 749, 795, 809, 873, 885, 888, 895, 926, 940, 984, 997, 1003, 1008, 1031, 1049, 1098, 1103, 1114, 1116, 1136, 1148, 1177, 1188, 1203, 1204, 1228, 1243, 1250, 1279, 1315, 1329, 1349, 1392, 1393, 1402, 1411, 1421, 1428, 1441, 1479, 1497, 1504, 1509, 1515, 1525, 1541, 1597, 3019, 3063, 3064, 3069, 3083, 3093, 3104, 3135, 3135, 3141, 3145, 3151, 3240, 3847, 3882
Zero-point energy: 700.9 kJ/mol
Entropy at 298.15 K (vibrations below 60 cm^-1 counted as 60): 603.7 J/(mol K)
Rotational constants (GHz): 0.568, 0.240, 0.206

35
C[C@H]([C@@]1([N+](=O)[O-])C[C@@](C)(B(O)O)C1)[C@]1(C(F)(F)F)CO1
H -0.1842 2.6688 -2.9543
C -0.0197 1.8624 -2.2532
O 2.2000 -2.6759 0.3055
C 0.0895 1.3036 0.3466
H 1.9884 0.2513 0.2354
F 0.8203 4.3810 -1.6136
B 1.1158 -2.3249 1.0589
H -0.5539 -3.9299 -0.4387
C -1.0746 -3.2506 0.2387
F 1.4087 3.8809 0.3926
F -0.6763 4.1318 -0.0829
N -2.1639 0.6824 -0.4334
H -0.9880 -1.3488 -1.5696
O -2.6838 0.2141 -1.4349
C -0.8347 0.1239 0.0421
H -0.4365 1.9164 1.0798
O -2.6586 1.5545 0.2623
H -1.2228 -3.7687 1.1868
H -2.1430 -1.1077 1.3014
H 2.0494 -2.6183 -0.6384
C 0.3539 2.1831 -0.8711
O 1.2391 -2.3699 2.4130
C 0.4829 3.6604 -0.5483
H -0.7100 -0.5489 2.1791
H 0.6834 -0.8148 -1.2828
C -0.2892 -1.9534 0.4429
H 2.0249 1.7138 1.2028
C 1.4202 0.8483 0.9462
H 2.1091 -2.6710 2.6859
C -0.2763 -1.0293 -0.8123
H -2.0551 -3.0358 -0.1901
C -1.0855 -0.8613 1.2080
H 1.2650 0.2712 1.8548
O 1.3319 1.7296 -1.7951
H -0.5263 0.9319 -2.4639